# Calculated conformers of c1ccc(O[C@H]2ON[C@@H]3CCCO[C@@H]23)cc1 (gas phase, atoms numbered as in the SMILES, hydrogens last, from a machine-learned potential, ±0.4 kJ/mol)

conformer: shape | ΔE (kJ/mol)
- 1: C3-C4-O5-C6 -20°; C4-O5-C6-O7 77°; N8 on C9 equatorial; C6 on C14 equatorial | 0.00
- 2: C3-C4-O5-C6 -151°; C4-O5-C6-O7 143°; N8 on C9 equatorial; C6 on C14 equatorial | 6.93
- 3: C3-C4-O5-C6 -108°; C4-O5-C6-O7 -59°; N8 on C9 equatorial; C6 on C14 equatorial | 10.02